Computed positions (Å), relaxed positions (Å), forces (eV/Å, ±0.009) and work on the way back, half of force times distance (eV), distorted molecules. Atoms in the order of the SMILES, hydrogens last

O=C(O)C[C@@H]1CCC=C[C@@H]1Cl

{"atoms": ["O", "C", "O", "C", "C", "C", "C", "C", "C", "C", "Cl", "H", "H", "H", "H", "H", "H", "H", "H", "H", "H", "H"],
 "positions": [[2.72, 0.76, -0.91], [1.83, 1.13, -1.63], [2.01, 2.05, -2.64], [0.4, 0.72, -1.59], [0.16, -0.15, -0.28], [-1.36, -0.67, -0.41], [-1.59, -1.67, 0.84], [-1.02, -1.22, 2.09], [-0.08, -0.23, 2.15], [0.45, 0.54, 1.01], [-0.34, 2.22, 1.04], [3.04, 2.23, -2.56], [0.22, 0.11, -2.4], [-0.24, 1.51, -1.61], [0.81, -0.98, -0.33], [-2.05, 0.2, -0.25], [-1.51, -1.11, -1.28], [-1.08, -2.63, 0.57], [-2.68, -1.89, 0.92], [-1.27, -1.81, 2.99], [0.24, 0.16, 3.16], [1.42, 0.77, 1.07]],
 "relaxed_positions": [[2.77, 0.72, -0.93], [1.86, 1.12, -1.61], [2.05, 2.03, -2.59], [0.43, 0.68, -1.53], [0.11, -0.16, -0.31], [-1.33, -0.65, -0.34], [-1.58, -1.67, 0.76], [-1.0, -1.22, 2.07], [-0.14, -0.21, 2.19], [0.39, 0.55, 1.02], [-0.34, 2.22, 1.04], [2.99, 2.25, -2.58], [0.23, 0.1, -2.43], [-0.21, 1.57, -1.59], [0.78, -1.03, -0.3], [-2.0, 0.21, -0.21], [-1.56, -1.09, -1.31], [-1.14, -2.63, 0.49], [-2.65, -1.85, 0.88], [-1.31, -1.75, 2.97], [0.22, 0.09, 3.17], [1.45, 0.73, 1.12]],
 "forces": [[-0.16, 0.12, -0.38], [-0.29, 0.99, -0.74], [3.28, -0.22, 1.09], [2.33, -2.2, 3.62], [-2.98, 1.03, -2.94], [1.84, 2.42, 7.2], [-0.83, -0.53, -3.52], [1.63, 1.04, 1.25], [-0.47, 0.19, 2.37], [-4.71, -0.33, -0.29], [0.18, -0.35, 0.02], [-2.66, -0.21, -0.51], [-0.41, -1.29, -1.86], [-1.56, 2.31, -0.12], [0.86, -1.22, -0.05], [0.63, -0.7, -0.38], [-0.71, -2.1, -3.96], [-0.51, 0.33, 0.14], [0.71, 0.03, 0.1], [0.09, 0.72, -0.38], [-0.27, -0.85, -1.21], [4.01, 0.8, 0.53]],
 "work": [[0.0], [-0.02], [0.1], [0.19], [0.11], [0.3], [0.14], [0.0], [0.06], [0.14], [0.0], [0.07], [0.03], [0.04], [0.02], [0.0], [0.06], [0.01], [0.01], [0.02], [0.03], [0.06]]}

Sum of the work: 1.37 eV. Energy above the relaxed shape: 1.37 eV

C[C@@H]1O[C@H]1CC#N

{"atoms": ["C", "C", "O", "C", "C", "C", "N", "H", "H", "H", "H", "H", "H", "H"],
 "positions": [[0.67, 1.98, -0.59], [-0.22, 0.8, -0.54], [-1.38, 0.83, 0.26], [-0.33, -0.1, 0.56], [-0.66, -1.62, 0.52], [0.54, -2.4, 0.46], [1.48, -3.09, 0.4], [0.24, 2.68, -1.09], [0.82, 2.34, 0.45], [1.69, 1.72, -0.99], [-0.38, 0.32, -1.59], [0.25, 0.18, 1.54], [-1.3, -1.83, 1.3], [-1.3, -1.66, -0.59]],
 "relaxed_positions": [[0.68, 1.97, -0.56], [-0.19, 0.75, -0.58], [-1.36, 0.8, 0.26], [-0.32, -0.12, 0.59], [-0.7, -1.57, 0.45], [0.48, -2.43, 0.39], [1.43, -3.08, 0.36], [0.23, 2.76, -1.15], [0.81, 2.32, 0.46], [1.66, 1.74, -0.98], [-0.37, 0.3, -1.55], [0.24, 0.13, 1.49], [-1.32, -1.88, 1.29], [-1.28, -1.7, -0.47]],
 "forces": [[3.69, -3.75, 4.32], [0.19, -1.54, -3.22], [-0.1, -0.35, 0.21], [1.01, -0.29, 3.56], [-1.39, 2.86, -5.06], [1.45, -1.6, -0.11], [-1.04, 0.94, 0.1], [-2.41, 4.54, -3.4], [-0.03, -0.18, -0.72], [-1.16, 0.22, 0.17], [0.04, 0.77, 1.69], [-0.99, -0.44, -1.91], [-0.96, -0.68, 1.2], [1.69, -0.5, 3.16]],
 "work": [[0.1], [0.11], [0.0], [0.06], [0.28], [-0.02], [0.03], [0.3], [0.0], [0.02], [0.03], [0.06], [0.02], [0.22]]}

Sum of the work: 1.20 eV. Energy above the relaxed shape: 1.27 eV

O=C(C[N+](=O)[O-])c1ccc(F)cc1

{"atoms": ["O", "C", "C", "N", "O", "O", "C", "C", "C", "C", "F", "C", "C", "H", "H", "H", "H", "H", "H"],
 "positions": [[1.1, -1.1, 2.22], [0.44, -1.06, 1.21], [-0.43, -2.32, 0.93], [-1.85, -1.86, 0.65], [-2.44, -2.3, -0.33], [-2.34, -1.11, 1.49], [0.47, 0.09, 0.29], [-0.07, 0.04, -1.0], [0.0, 1.14, -1.84], [0.61, 2.29, -1.37], [0.67, 3.35, -2.18], [1.15, 2.38, -0.1], [1.09, 1.27, 0.72], [-0.11, -2.76, -0.05], [-0.43, -2.95, 1.7], [-0.55, -0.86, -1.36], [-0.42, 1.12, -2.84], [1.62, 3.3, 0.21], [1.5, 1.3, 1.72]],
 "relaxed_positions": [[1.1, -1.1, 2.22], [0.44, -1.06, 1.21], [-0.43, -2.26, 0.86], [-1.85, -1.86, 0.65], [-2.44, -2.3, -0.33], [-2.34, -1.11, 1.49], [0.47, 0.09, 0.29], [-0.07, 0.04, -1.0], [0.0, 1.14, -1.84], [0.61, 2.29, -1.37], [0.67, 3.35, -2.18], [1.15, 2.38, -0.1], [1.09, 1.27, 0.72], [-0.11, -2.76, -0.05], [-0.43, -2.95, 1.7], [-0.55, -0.86, -1.36], [-0.42, 1.12, -2.84], [1.62, 3.3, 0.21], [1.5, 1.3, 1.72]],
 "forces": [[0.18, 0.23, 0.04], [-0.23, -0.85, 0.55], [0.16, 3.41, -4.99], [0.1, -0.64, 0.64], [0.18, 0.13, -0.03], [-0.03, 0.15, -0.09], [-0.11, -0.14, -0.12], [0.0, 0.01, 0.02], [-0.01, -0.01, -0.01], [0.0, 0.01, 0.01], [0.0, 0.0, 0.0], [0.0, -0.01, -0.01], [0.01, -0.04, 0.08], [-0.21, 0.03, 1.06], [-0.03, -2.25, 2.88], [-0.01, -0.01, 0.0], [0.0, 0.0, 0.0], [0.0, 0.0, 0.0], [-0.01, 0.0, -0.03]],
 "work": [[0.0], [0.0], [0.28], [0.0], [0.0], [0.0], [0.0], [0.0], [0.0], [0.0], [0.0], [0.0], [0.0], [0.0], [0.0], [0.0], [0.0], [0.0], [0.0]]}

Sum of the work: 0.28 eV. Energy above the relaxed shape: 0.25 eV

Cc1ccc([C@@H](C=O)/C=C/OC(F)(F)F)cc1

{"atoms": ["C", "C", "C", "C", "C", "C", "C", "O", "C", "C", "O", "C", "F", "F", "F", "C", "C", "H", "H", "H", "H", "H", "H", "H", "H", "H", "H", "H"],
 "positions": [[-1.98, 2.88, 2.18], [-1.0, 2.07, 1.37], [-0.67, 2.45, 0.07], [0.26, 1.72, -0.66], [0.88, 0.6, -0.12], [1.87, -0.22, -0.91], [3.15, -0.38, -0.1], [3.68, -1.43, 0.14], [1.36, -1.54, -1.39], [0.08, -1.89, -1.33], [-0.19, -3.08, -1.87], [-1.58, -3.48, -1.56], [-2.47, -2.61, -2.04], [-1.8, -4.66, -2.1], [-1.79, -3.57, -0.24], [0.54, 0.22, 1.18], [-0.38, 0.95, 1.92], [-2.71, 3.37, 1.54], [-1.47, 3.65, 2.75], [-2.52, 2.24, 2.89], [-1.14, 3.31, -0.37], [0.51, 2.02, -1.67], [2.17, 0.38, -1.78], [3.57, 0.57, 0.27], [2.08, -2.24, -1.8], [-0.71, -1.27, -0.93], [1.0, -0.66, 1.62], [-0.63, 0.64, 2.92]],
 "relaxed_positions": [[-1.98, 2.88, 2.18], [-1.0, 2.07, 1.37], [-0.67, 2.45, 0.07], [0.26, 1.72, -0.66], [0.88, 0.6, -0.12], [1.87, -0.22, -0.91], [3.15, -0.38, -0.1], [3.68, -1.43, 0.14], [1.36, -1.54, -1.39], [0.08, -1.89, -1.33], [-0.31, -3.12, -1.85], [-1.58, -3.48, -1.56], [-2.47, -2.61, -2.04], [-1.8, -4.66, -2.1], [-1.79, -3.57, -0.24], [0.54, 0.22, 1.18], [-0.38, 0.95, 1.92], [-2.71, 3.37, 1.54], [-1.47, 3.65, 2.75], [-2.52, 2.24, 2.89], [-1.14, 3.31, -0.37], [0.51, 2.02, -1.67], [2.17, 0.38, -1.78], [3.57, 0.57, 0.27], [2.08, -2.24, -1.8], [-0.71, -1.27, -0.93], [1.0, -0.66, 1.62], [-0.63, 0.64, 2.92]],
 "forces": [[0.01, -0.01, -0.03], [-0.03, 0.0, 0.04], [0.05, -0.03, -0.03], [-0.05, 0.04, 0.03], [0.06, -0.05, -0.04], [0.06, -0.04, 0.0], [-0.04, 0.07, -0.02], [0.04, -0.04, 0.02], [0.27, 0.81, 0.37], [1.4, 1.28, 0.29], [-4.88, -2.58, 0.29], [1.71, 0.24, -0.48], [0.67, -0.18, 0.04], [0.39, 0.4, 0.06], [0.47, 0.13, -0.52], [-0.04, 0.05, 0.01], [0.02, -0.01, -0.01], [0.0, 0.0, 0.01], [0.0, 0.01, 0.01], [-0.01, 0.0, 0.01], [-0.01, 0.02, -0.01], [0.0, 0.0, 0.0], [0.02, 0.04, 0.01], [0.02, 0.0, 0.01], [-0.05, 0.01, 0.0], [-0.09, -0.13, -0.05], [0.01, -0.02, 0.0], [0.0, 0.0, -0.01]],
 "work": [[0.0], [0.0], [0.0], [0.0], [0.0], [0.0], [0.0], [0.0], [0.0], [0.0], [0.35], [0.0], [0.0], [0.0], [0.0], [0.0], [0.0], [0.0], [0.0], [0.0], [0.0], [0.0], [0.0], [0.0], [0.0], [0.0], [0.0], [0.0]]}

Sum of the work: 0.35 eV. Energy above the relaxed shape: 0.39 eV